**Reaction energies (computed, gas phase, 298.15 K, ±1.8 to 5 kJ/mol)**

reaction: reaction enthalpy (kJ/mol)
- CP(C)COO + CSC (dimethyl sulfide) ⇌ CP(C)CO + CS(C)=O (dimethyl sulfoxide): -186
- CP(C)COO + ClCl (chlorine) ⇌ CP(CCl)COO + Cl (hydrogen chloride): -109
- CP(C)COO + ClCl (chlorine) ⇌ CP(C)C(Cl)OO + Cl (hydrogen chloride): -137
- CP(C)COO ⇌ CP(C)C=O + O (water): -238
- CP(C)COO + [H][H] (hydrogen) ⇌ CP(C)CO + O (water): -313
- OCC1CCC(F)C(S)C1 + C (methane) ⇌ CC1CCC(F)C(S)C1 + CO (methanol): 21
- OCC1CCC(F)C(S)C1 + ClCl (chlorine) ⇌ OCC1CCC(F)C(S)(Cl)C1 + Cl (hydrogen chloride): -119
- OCC1CCC(F)C(S)C1 ⇌ O=CC1CCC(F)C(S)C1 + [H][H] (hydrogen): 74
- OCC1CCC(F)C(S)C1 + ClCl (chlorine) ⇌ OCC1CCC(F)C(S)C1Cl + Cl (hydrogen chloride): -121
- OCC1CCC(F)C(S)C1 ⇌ C=C1CCC(F)C(S)C1 + O (water): 28
- CS(=O)(=O)CO[SiH2]c1ccncc1 + O[N+](=O)[O-] (nitric acid) ⇌ CS(=O)(=O)CO[SiH2]c1ccnc([N+](=O)[O-])c1 + O (water): -119
- CS(=O)(=O)CO[SiH2]c1ccncc1 + O[N+](=O)[O-] (nitric acid) ⇌ CS(=O)(=O)CO[SiH2]c1ccncc1[N+](=O)[O-] + O (water): -134
- CS(=O)(=O)CO[SiH2]c1ccncc1 + ClCl (chlorine) ⇌ CS(=O)(=O)CO[SiH2]c1ccnc(Cl)c1 + Cl (hydrogen chloride): -127
- CS(=O)(=O)CO[SiH2]c1ccncc1 + ClCl (chlorine) ⇌ O=S(=O)(CCl)CO[SiH2]c1ccncc1 + Cl (hydrogen chloride): -94
- CS(=O)(=O)CO[SiH2]c1ccncc1 + ClCl (chlorine) ⇌ CS(=O)(=O)C(Cl)O[SiH2]c1ccncc1 + Cl (hydrogen chloride): -113
- CS(=O)(=O)CO[SiH2]c1ccncc1 + ClCl (chlorine) ⇌ CS(=O)(=O)CO[SiH2]c1ccncc1Cl + Cl (hydrogen chloride): -123
- O=C(NC1CCCC1)C12CSCCC1CCCN2 + ClCl (chlorine) ⇌ O=C(NC1CCCC1)C12CSCCC1CC(Cl)CN2 + Cl (hydrogen chloride): -134
- O=C(NC1CCCC1)C12CSCCC1CCCN2 + C (methane) ⇌ CC12CSCCC1CCCN2 + O=CNC1CCCC1: 41
- O=C(NC1CCCC1)C12CSCCC1CCCN2 + ClCl (chlorine) ⇌ O=C(NC1CCCC1)C12CSCCC1CCC(Cl)N2 + Cl (hydrogen chloride): -125
- O=C(NC1CCCC1)C12CSCCC1CCCN2 + OO (hydrogen peroxide) ⇌ O=C(NC1CCCC1)C12CS(=O)CCC1CCCN2 + O (water): -204
- O=C(NC1CCCC1)C12CSCCC1CCCN2 + O (water) ⇌ NC1CCCC1 (aminocyclopentane) + O=C(O)C12CSCCC1CCCN2: 29
- CC(C)(C)c1ccc(C=O)[nH]1 + ClCl (chlorine) ⇌ CC(C)(C)c1[nH]c(C=O)cc1Cl + Cl (hydrogen chloride): -111
- CC(C)(C)c1ccc(C=O)[nH]1 + O[N+](=O)[O-] (nitric acid) ⇌ CC(C)(C)c1[nH]c(C=O)cc1[N+](=O)[O-] + O (water): -116
- CC(C)(C)c1ccc(C=O)[nH]1 + C (methane) ⇌ CC (ethane) + CC(C)c1ccc(C=O)[nH]1: 21
- CC(C)(C)c1ccc(C=O)[nH]1 + NO (hydroxylamine) ⇌ CC(C)(C)c1ccc(C=NO)[nH]1 + O (water): -49
- CC(C)(C)c1ccc(C=O)[nH]1 + O[N+](=O)[O-] (nitric acid) ⇌ CC(C)(C)c1cc([N+](=O)[O-])c(C=O)[nH]1 + O (water): -118
- CC(C)(C)c1ccc(C=O)[nH]1 + O (water) ⇌ CC(C)(C)c1ccc(C(O)O)[nH]1: 1
- CC(C)(C)c1ccc(C=O)[nH]1 + ClCl (chlorine) ⇌ CC(C)(C)c1cc(Cl)c(C=O)[nH]1 + Cl (hydrogen chloride): -113
- CC(C)(C)c1ccc(C=O)[nH]1 + CN (methylamine) ⇌ CN=Cc1ccc(C(C)(C)C)[nH]1 + O (water): -18
- COC(=O)c1csc([N+](=O)[O-])n1 + ClCl (chlorine) ⇌ O=C(OCCl)c1csc([N+](=O)[O-])n1 + Cl (hydrogen chloride): -114
- COC(=O)c1csc([N+](=O)[O-])n1 + C (methane) ⇌ COC=O (methyl formate) + Cc1csc([N+](=O)[O-])n1: 19
- COC(=O)c1csc([N+](=O)[O-])n1 + O (water) ⇌ CO (methanol) + O=C(O)c1csc([N+](=O)[O-])n1: 21
- COC(=O)c1csc([N+](=O)[O-])n1 + O[N+](=O)[O-] (nitric acid) ⇌ COC(=O)c1nc([N+](=O)[O-])sc1[N+](=O)[O-] + O (water): -64
- COC(=O)c1csc([N+](=O)[O-])n1 + ClCl (chlorine) ⇌ COC(=O)c1nc([N+](=O)[O-])sc1Cl + Cl (hydrogen chloride): -91
- COC(=O)c1csc([N+](=O)[O-])n1 + 3 [H][H] (hydrogen) ⇌ COC(=O)c1csc(N)n1 + 2 O (water): -503
- CC(C)c1ccc(C=Cc2nc([Si](C)(C)C)ns2)nc1N + O (water) ⇌ CC(C)c1ccc(CC(O)c2nc([Si](C)(C)C)ns2)nc1N: -40
- CC(C)c1ccc(C=Cc2nc([Si](C)(C)C)ns2)nc1N + BrBr (bromine) ⇌ CC(C)c1ccc(C(Br)C(Br)c2nc([Si](C)(C)C)ns2)nc1N: -80
- CC(C)c1ccc(C=Cc2nc([Si](C)(C)C)ns2)nc1N + Cl (hydrogen chloride) ⇌ CC(C)c1ccc(C(Cl)Cc2nc([Si](C)(C)C)ns2)nc1N: -41
- CC(C)c1ccc(C=Cc2nc([Si](C)(C)C)ns2)nc1N + Br (hydrogen bromide) ⇌ CC(C)c1ccc(CC(Br)c2nc([Si](C)(C)C)ns2)nc1N: -46
- CC(C)c1ccc(C=Cc2nc([Si](C)(C)C)ns2)nc1N + ClCl (chlorine) ⇌ CC(C)c1cc(Cl)c(C=Cc2nc([Si](C)(C)C)ns2)nc1N + Cl (hydrogen chloride): -117
- CC(C)c1ccc(C=Cc2nc([Si](C)(C)C)ns2)nc1N + C (methane) ⇌ CC (ethane) + CCc1ccc(C=Cc2nc([Si](C)(C)C)ns2)nc1N: 14
- CC(C)c1ccc(C=Cc2nc([Si](C)(C)C)ns2)nc1N + Br (hydrogen bromide) ⇌ CC(C)c1ccc(C(Br)Cc2nc([Si](C)(C)C)ns2)nc1N: -46
- CC(C)c1ccc(C=Cc2nc([Si](C)(C)C)ns2)nc1N + O[N+](=O)[O-] (nitric acid) ⇌ CC(C)c1c([N+](=O)[O-])cc(C=Cc2nc([Si](C)(C)C)ns2)nc1N + O (water): -101
- CC(C)(C)CC(O)C[N+](=O)[O-] ⇌ CC(C)(C)CC=C[N+](=O)[O-] + O (water): 42
- CC(C)(C)CC(O)C[N+](=O)[O-] + C (methane) ⇌ CC(C)C (isobutane) + CCC(O)C[N+](=O)[O-]: 13
- CC(C)(C)CC(O)C[N+](=O)[O-] + ClCl (chlorine) ⇌ CC(C)(C)C(Cl)C(O)C[N+](=O)[O-] + Cl (hydrogen chloride): -122
- CC(C)(C)CC(O)C[N+](=O)[O-] + 3 [H][H] (hydrogen) ⇌ CC(C)(C)CC(O)CN + 2 O (water): -437
- CC(C)(C)CC(O)C[N+](=O)[O-] ⇌ CC(C)(C)C=CC[N+](=O)[O-] + O (water): 43
- CC(C)(C)CC(O)C[N+](=O)[O-] + C (methane) ⇌ CC(O)CC(C)(C)C + C[N+](=O)[O-] (nitromethane): 24
- CC(C)(C)CC(O)C[N+](=O)[O-] + ClCl (chlorine) ⇌ CC(C)(CCl)CC(O)C[N+](=O)[O-] + Cl (hydrogen chloride): -123
- CC(C)(C)CC(O)C[N+](=O)[O-] ⇌ CC(C)(C)CC(=O)C[N+](=O)[O-] + [H][H] (hydrogen): 75
- CC(=O)Nc1ccc(S)nn1 + O[N+](=O)[O-] (nitric acid) ⇌ CC(=O)Nc1nnc(S)cc1[N+](=O)[O-] + O (water): -83
- CC(=O)Nc1ccc(S)nn1 + ClCl (chlorine) ⇌ O=C(CCl)Nc1ccc(S)nn1 + Cl (hydrogen chloride): -108
- CC(=O)Nc1ccc(S)nn1 + ClCl (chlorine) ⇌ CC(=O)Nc1cc(Cl)c(S)nn1 + Cl (hydrogen chloride): -118
- CC(=O)Nc1ccc(S)nn1 + O[N+](=O)[O-] (nitric acid) ⇌ CC(=O)Nc1cc([N+](=O)[O-])c(S)nn1 + O (water): -89
- CC(=O)Nc1ccc(S)nn1 + ClCl (chlorine) ⇌ CC(=O)Nc1nnc(S)cc1Cl + Cl (hydrogen chloride): -99
- CC(=O)Nc1ccc(S)nn1 + C (methane) ⇌ CC (ethane) + O=CNc1ccc(S)nn1: 38
- CC(=O)Nc1ccc(S)nn1 + O (water) ⇌ CC(=O)O (acetic acid) + Nc1ccc(S)nn1: 8
- COC(=O)c1cc(O)cc(S(C)(=O)=O)c1 + ClCl (chlorine) ⇌ COC(=O)c1cc(O)cc(S(=O)(=O)CCl)c1 + Cl (hydrogen chloride): -96
- COC(=O)c1cc(O)cc(S(C)(=O)=O)c1 + C (methane) ⇌ COC=O (methyl formate) + Cc1cc(O)cc(S(C)(=O)=O)c1: 36
- COC(=O)c1cc(O)cc(S(C)(=O)=O)c1 + ClCl (chlorine) ⇌ COC(=O)c1cc(S(C)(=O)=O)cc(O)c1Cl + Cl (hydrogen chloride): -105
- COC(=O)c1cc(O)cc(S(C)(=O)=O)c1 + O (water) ⇌ CO (methanol) + CS(=O)(=O)c1cc(O)cc(C(=O)O)c1: 22
- COC(=O)c1cc(O)cc(S(C)(=O)=O)c1 + O[N+](=O)[O-] (nitric acid) ⇌ COC(=O)c1cc(O)c([N+](=O)[O-])c(S(C)(=O)=O)c1 + O (water): -97
- COC(=O)c1cc(O)cc(S(C)(=O)=O)c1 + O[N+](=O)[O-] (nitric acid) ⇌ COC(=O)c1cc(O)cc(S(C)(=O)=O)c1[N+](=O)[O-] + O (water): -79
- COC(=O)c1cc(O)cc(S(C)(=O)=O)c1 + ClCl (chlorine) ⇌ CS(=O)(=O)c1cc(O)cc(C(=O)OCCl)c1 + Cl (hydrogen chloride): -116
- COC(=O)c1cc(O)cc(S(C)(=O)=O)c1 + ClCl (chlorine) ⇌ COC(=O)c1cc(O)c(Cl)c(S(C)(=O)=O)c1 + Cl (hydrogen chloride): -111
- COP(=O)(CC(=O)CS)OC + O (water) ⇌ CO (methanol) + COP(=O)(O)CC(=O)CS: 15
- COP(=O)(CC(=O)CS)OC + C (methane) ⇌ COP(=O)(CC(C)=O)OC + CS (methanethiol): 12
- COP(=O)(CC(=O)CS)OC + O (water) ⇌ COP(=O)(CC(O)(O)CS)OC: -34
- COP(=O)(CC(=O)CS)OC + CO (methanol) ⇌ COC(O)(CS)CP(=O)(OC)OC: -37
- COP(=O)(CC(=O)CS)OC + CN (methylamine) ⇌ CN=C(CS)CP(=O)(OC)OC + O (water): -2
- COP(=O)(CC(=O)CS)OC + NO (hydroxylamine) ⇌ COP(=O)(CC(CS)=NO)OC + O (water): -43
- COP(=O)(CC(=O)CS)OC + [H][H] (hydrogen) ⇌ COP(=O)(CC(O)CS)OC: -61
- COP(=O)(CC(=O)CS)OC + C#N (hydrogen cyanide) ⇌ COP(=O)(CC(O)(C#N)CS)OC: -50
- C=CC(=O)CC=O + O (water) ⇌ C=CC(O)(O)CC=O: -25
- C=CC(=O)CC=O + CO (methanol) ⇌ C=CC(=O)CC(O)OC: -61
- C=CC(=O)CC=O + C (methane) ⇌ C=CC (propene) + O=CCC=O: 45
- C=CC(=O)CC=O + NO (hydroxylamine) ⇌ C=CC(CC=O)=NO + O (water): -56
- C=CC(=O)CC=O + Br (hydrogen bromide) ⇌ CC(Br)C(=O)CC=O: -72
- C=CC(=O)CC=O + C#N (hydrogen cyanide) ⇌ C=CC(O)(C#N)CC=O: -42
- C=CC(=O)CC=O + CN (methylamine) ⇌ C=CC(CC=O)=NC + O (water): -8
- C=CC(=O)CC=O + CN (methylamine) ⇌ C=CC(=O)CC=NC + O (water): -25